Computed proton affinities (isolated molecules, 298.15 K, machine-learned potential, ±0.5 kcal/mol):

O=CCCCCS:

{"ion_formed": "[OH+]=CCCCCS", "atom": "O", "proton_affinity_kcal_per_mol": 202.2}
{"ion_formed": "O=CCCCC[SH2+]", "atom": "S", "proton_affinity_kcal_per_mol": 192.6}

O=P(O)(O)CCCCF:

{"ion_formed": "OP(O)(=[OH+])CCCCF", "atom": "O", "proton_affinity_kcal_per_mol": 214.2}
{"ion_formed": "O=P(O)([OH2+])CCCCF", "atom": "O", "proton_affinity_kcal_per_mol": 184.1}